Molecules relaxed and distorted, calculated positions (Å). Atoms in the order of the SMILES, hydrogens last

[SiH3]c1cccc(Br)c1

Relaxed:
atom x y z
Si1 -1.402 2.054 -0.231
C2 -0.369 0.513 -0.028
C3 -0.131 -0.027 1.241
C4 0.657 -1.161 1.399
C5 1.223 -1.783 0.292
C6 0.985 -1.250 -0.967
Br7 1.744 -2.088 -2.482
C8 0.199 -0.118 -1.140
H9 -2.338 2.153 0.904
H10 -2.148 1.986 -1.502
H11 -0.548 3.259 -0.251
H12 -0.569 0.438 2.115
H13 0.830 -1.569 2.385
H14 1.834 -2.666 0.403
H15 0.032 0.261 -2.139

0.164 eV higher:
atom x y z
Si1 -1.418 2.056 -0.225
C2 -0.348 0.512 -0.009
C3 -0.125 -0.043 1.227
C4 0.668 -1.157 1.423
C5 1.209 -1.752 0.306
C6 0.973 -1.245 -0.951
Br7 1.742 -2.085 -2.469
C8 0.199 -0.100 -1.136
H9 -2.341 2.149 0.906
H10 -2.193 1.984 -1.514
H11 -0.547 3.259 -0.207
H12 -0.561 0.451 2.113
H13 0.835 -1.532 2.394
H14 1.839 -2.693 0.402
H15 0.027 0.251 -2.111

Clc1ccc(-c2ccnc(-c3cccs3)n2)cc1

2.863 eV higher:
atom x y z
Cl1 5.494 2.844 0.391
C2 4.101 1.816 0.456
C3 2.962 2.181 -0.288
C4 1.792 1.372 -0.281
C5 1.843 0.271 0.577
C6 0.599 -0.678 0.497
C7 0.584 -1.967 1.157
C8 -0.511 -2.496 1.055
N9 -1.712 -2.088 0.483
C10 -1.588 -0.832 -0.077
C11 -2.735 -0.327 -0.657
C12 -4.001 -0.911 -0.836
C13 -4.771 -0.013 -1.626
C14 -4.218 1.099 -2.027
S15 -2.595 1.307 -1.540
N16 -0.435 -0.215 -0.089
C17 2.933 -0.137 1.320
C18 4.155 0.694 1.228
H19 3.063 3.041 -0.922
H20 0.977 1.657 -0.857
H21 1.441 -2.312 1.639
H22 -0.779 -3.566 1.555
H23 -4.155 -1.863 -0.525
H24 -5.801 -0.254 -1.842
H25 -4.630 1.941 -2.596
H26 2.952 -0.913 1.937
H27 5.010 0.436 1.886

Relaxed:
atom x y z
Cl1 5.523 2.834 0.426
C2 4.114 1.832 0.469
C3 3.013 2.164 -0.309
C4 1.887 1.354 -0.273
C5 1.852 0.213 0.533
C6 0.637 -0.632 0.545
C7 0.588 -1.889 1.150
C8 -0.619 -2.569 1.096
N9 -1.702 -2.085 0.495
C10 -1.553 -0.880 -0.070
C11 -2.711 -0.316 -0.756
C12 -3.954 -0.876 -0.909
C13 -4.835 -0.042 -1.642
C14 -4.239 1.127 -2.029
S15 -2.614 1.226 -1.508
N16 -0.443 -0.137 -0.067
C17 2.970 -0.096 1.310
C18 4.102 0.706 1.283
H19 3.041 3.044 -0.934
H20 1.021 1.597 -0.867
H21 1.443 -2.332 1.634
H22 -0.721 -3.545 1.553
H23 -4.203 -1.844 -0.504
H24 -5.858 -0.295 -1.873
H25 -4.674 1.936 -2.592
H26 2.969 -0.962 1.956
H27 4.966 0.469 1.885